Proton affinities, calculated (gas phase, 298.15 K, machine-learned potential, ±2 kJ/mol)

CC(C)COCCCO:

| ion formed | atom | proton affinity (kJ/mol) |
| --- | --- | --- |
| CC(C)C[OH+]CCCO | O | 891.5 |

CSCC=CC(=O)CS:

| ion formed | atom | proton affinity (kJ/mol) |
| --- | --- | --- |
| C[SH+]CC=CC(=O)CS | S | 865.4 |
| CSCC=CC(=[OH+])CS | O | 858.1 |

C#CCC(=O)CC=C:

| ion formed | atom | proton affinity (kJ/mol) |
| --- | --- | --- |
| C#CCC(=[OH+])CC=C | O | 835.4 |